## Tautomers (calculated, gas phase, 298.15 K, machine-learned potential, ±2 kJ/mol)

tautomer A	tautomer B	ΔH (A to B) (kJ/mol)	ΔG (A to B) (kJ/mol)
CN(CC(F)(F)F)C(=O)CP(C)C	CN(CC(F)(F)F)C(O)=CP(C)C	72.3	74.5
CN(CC(F)(F)F)C(=O)CS	CN(CC(F)(F)F)C(O)C=S	109.3	112.3
CN(CC(F)(F)F)C(=O)CS	CN(CC(F)(F)F)C(O)=CS	69.3	72.8
CN(CC(F)(F)F)C(=O)CS(C)(=O)=O	CN(CC(F)(F)F)C(O)=CS(C)(=O)=O	52.3	55.9
CN(CC(N)=O)C(=O)CBr	CN(CC(=N)O)C(O)=CBr	140.9	143.2
CN(CC(N)=O)C(=O)CBr	CN(CC(=N)O)C(=O)CBr	49.2	51.2
CN(CC(N)=O)C(=O)CBr	CN(C=C(N)O)C(=O)CBr	88.4	89.7
CN(CC(N)=O)C(=O)CBr	CN(CC(N)=O)C(O)=CBr	90.2	90.6